Conformers of Cc1ccc(CC(=O)C(=O)CN)cc1 (calculated, gas phase, atoms numbered as in the SMILES, hydrogens last, ±0.004 eV):

conformer: shape | relative energy (eV)
1: C4-C5-C6-C7 -100°; C5-C6-C7-O8 -104°; C6-C7-C9-O10 22°; C7-C9-C11-N12 -179°; C9-C11-N12-H24 -53° | 0.000
2: C4-C5-C6-C7 -99°; C5-C6-C7-O8 -104°; C6-C7-C9-O10 21°; C7-C9-C11-N12 179°; C9-C11-N12-H24 57° | 0.001
3: C4-C5-C6-C7 -101°; C5-C6-C7-O8 -104°; C6-C7-C9-O10 22°; C7-C9-C11-N12 -177°; C9-C11-N12-H24 64° | 0.001
4: C4-C5-C6-C7 -73°; C5-C6-C7-O8 103°; C6-C7-C9-O10 -21°; C7-C9-C11-N12 177°; C9-C11-N12-H24 -61° | 0.001
5: C4-C5-C6-C7 100°; C5-C6-C7-O8 99°; C6-C7-C9-O10 -13°; C7-C9-C11-N12 167°; C9-C11-N12-H24 157° | 0.029